## Electron affinities of radicals (calculated, isolated molecules, 298.15 K, machine-learned potential, ±0.5 kcal/mol)

radical: anion, electron affinity (kcal/mol)
CN(C)c1nc(C[O])cs1: CN(C)c1nc(C[O-])cs1, 47.4